Conformers of CC(C)[C@]1(O)CC[C@](C(=O)O)([C@@H](CO)NC[C@H](O)n2cccn2)C1, computed (isolated molecules, atoms numbered as in the SMILES, hydrogens last, ±0.1 kcal/mol)

conformer,shape,ΔE (kcal/mol)
1,C1-C2-C4-O5 -171°; C2-C4-O5-H32 -75°; C7-C8-C9-O10 -28°; C8-C9-O11-H37 177°; C7-C8-C12-C13 64°; hydrogen bond O14-H···O10 2.12 Å; hydrogen bond O18-H···N15 2.12 Å,0.00
2,C1-C2-C4-O5 61°; C2-C4-O5-H32 -71°; C7-C8-C9-O10 -117°; C8-C9-O11-H37 3°; C7-C8-C12-C13 55°; hydrogen bond O11-H···O5 1.76 Å; hydrogen bond N15-H···O10 2.20 Å; hydrogen bond O18-H···N15 2.05 Å,0.15
3,C1-C2-C4-O5 62°; C2-C4-O5-H32 -73°; C7-C8-C9-O10 -103°; C8-C9-O11-H37 -2°; C7-C8-C12-C13 -172°; hydrogen bond O11-H···O5 1.80 Å; hydrogen bond O14-H···O10 2.06 Å,0.24
4,C1-C2-C4-O5 62°; C2-C4-O5-H32 67°; C7-C8-C9-O10 -33°; C8-C9-O11-H37 174°; C7-C8-C12-C13 54°; hydrogen bond O14-H···O10 2.03 Å; hydrogen bond O18-H···N23 2.28 Å,2.17
5,C1-C2-C4-O5 61°; C2-C4-O5-H32 -154°; C7-C8-C9-O10 4°; C8-C9-O11-H37 175°; C7-C8-C12-C13 -57°; hydrogen bond O5-H···O10 2.19 Å; hydrogen bond O18-H···O14 1.83 Å,3.08